Distorted molecules: calculated positions (Å) and forces (kcal/mol/Å, ±0.2); atoms in the order of the SMILES, hydrogens last

# CC/C=C/COO

Energy above the relaxed shape: 151.5 kcal/mol

17
positions, forces
C -1.568 -1.377 -1.470 285.9 57.1 56.8
C -1.604 0.056 -0.765 -60.8 -75.5 -45.8
C -0.269 0.484 -0.470 -22.0 19.2 227.8
C 0.094 0.767 0.913 223.4 30.9 -333.2
C 1.504 1.333 1.188 23.4 -76.7 -83.0
O 2.320 0.315 1.880 -3.5 290.5 155.0
O 2.442 -0.665 1.175 -67.6 -259.8 -94.3
H -1.074 -2.151 -0.689 -25.7 39.8 -41.1
H -0.629 -1.425 -2.546 -64.6 6.9 74.5
H -2.329 -1.755 -1.821 -185.0 -76.0 -78.9
H -2.408 -0.252 0.047 42.6 44.2 -24.5
H -1.907 0.771 -1.546 -23.6 -4.8 10.6
H 0.512 0.365 -1.061 70.9 -2.4 -77.2
H -0.475 0.748 1.573 -216.5 -7.4 239.9
H 2.095 1.561 0.207 -29.3 -22.9 23.0
H 1.698 2.235 1.615 -10.9 53.0 54.6
H 1.583 -1.121 1.609 63.2 -16.2 -64.3

# C=C[C@H](CC(C)=O)OC(=O)CC#N

Energy above the relaxed shape: 7.7 kcal/mol

24
positions, forces
C -1.316 0.445 -3.077 0.1 -0.9 -0.7
C -1.160 0.810 -1.807 3.9 2.3 3.3
C -0.599 -0.101 -0.765 15.3 -3.9 -7.6
C -1.460 -0.195 0.474 10.8 4.7 2.5
C -0.894 -1.174 1.490 0.1 -0.7 1.5
C -1.345 -0.992 2.911 0.0 0.5 0.2
O -0.125 -2.046 1.158 -0.1 0.5 -0.7
O 0.748 0.413 -0.333 -137.8 42.1 71.7
C 1.760 0.043 -0.918 88.6 -31.3 -48.3
O 1.800 -0.670 -1.882 9.9 -13.1 -19.0
C 3.014 0.623 -0.284 9.0 -0.8 -1.2
C 2.819 1.186 1.048 0.7 -0.5 -1.0
N 2.675 1.629 2.105 -0.5 0.2 0.5
H -1.023 -0.541 -3.413 0.3 0.2 0.1
H -1.731 1.123 -3.809 -0.3 -0.4 0.6
H -1.434 1.806 -1.479 -0.3 0.0 -0.3
H -0.400 -1.088 -1.175 -1.2 0.1 -0.4
H -2.460 -0.540 0.199 1.3 0.5 -2.0
H -1.576 0.790 0.930 -0.7 0.2 0.8
H -0.904 -0.073 3.303 -0.1 -0.5 -0.2
H -1.024 -1.835 3.515 -0.2 0.1 -0.1
H -2.428 -0.878 2.958 0.0 0.0 0.1
H 3.760 -0.167 -0.248 0.6 0.3 0.1
H 3.392 1.397 -0.951 0.6 0.4 -0.1

# O=C(C[C@H]1CO1)NCCc1ccccc1

Energy above the relaxed shape: 166.9 kcal/mol

30
positions, forces
O -2.885 0.208 0.733 11.7 -21.9 8.0
C -2.208 -0.474 -0.026 -76.1 76.6 -133.8
C -2.413 -0.368 -1.635 -41.9 71.3 -38.6
C -1.202 -0.167 -2.592 -26.5 -49.3 -18.4
C 0.110 0.201 -2.175 18.8 18.4 -63.2
O -0.066 -1.159 -2.512 -20.7 -5.1 23.0
N -1.241 -1.253 0.134 67.9 -83.9 154.2
C -1.020 -1.638 1.641 343.6 106.4 -164.1
C -0.348 -0.388 2.267 6.1 -46.6 -4.6
C 0.792 0.220 1.457 -18.0 -10.0 -1.5
C 1.990 -0.610 1.038 -130.7 585.7 -132.1
C 2.858 0.193 0.364 16.3 -41.5 -18.2
C 2.721 1.571 -0.058 99.9 -110.5 4.4
C 1.754 2.223 0.490 -86.9 37.6 16.3
C 0.655 1.587 1.127 20.2 5.1 25.1
H -3.093 -1.140 -2.112 18.7 13.4 23.3
H -3.007 0.684 -1.857 26.8 -57.3 19.2
H -1.412 -0.101 -3.705 -6.1 8.4 38.4
H 0.679 0.672 -2.969 7.1 10.5 8.7
H 0.305 0.521 -1.213 10.4 2.8 45.1
H -0.669 -1.792 -0.443 4.2 -4.5 -48.2
H -0.218 -2.403 1.657 -26.1 -4.2 -3.3
H -1.828 -1.848 1.888 -291.8 -83.0 116.4
H -1.183 0.234 2.404 -10.8 35.1 13.3
H 0.042 -0.806 3.185 2.4 12.7 16.2
H 2.017 -1.373 1.309 37.2 -482.1 159.8
H 3.642 -0.505 0.207 44.5 16.3 -30.2
H 3.598 1.997 -0.513 -3.5 6.9 -6.5
H 1.767 3.255 0.323 -12.0 35.9 0.2
H -0.117 2.337 1.508 15.4 -43.3 -9.1

# O=C/C=C/C=C\C=C\[SiH3]

Energy above the relaxed shape: 189.3 kcal/mol

19
positions, forces
O -3.887 2.051 2.949 8.7 16.2 -46.9
C -3.031 1.969 2.069 -71.9 -166.2 38.2
C -2.722 0.443 1.382 152.1 227.5 -13.6
C -1.560 0.201 0.770 0.3 184.3 79.5
C -1.307 -0.949 0.177 -26.8 -57.7 -17.2
C -0.197 -1.228 -0.457 41.1 -91.5 -71.8
C 0.971 -0.407 -0.712 97.3 -270.7 -152.4
C 2.301 -1.014 -1.468 -255.5 72.5 123.6
Si 3.487 0.036 -1.495 174.3 175.1 -49.4
H -2.129 2.326 2.202 106.2 87.2 0.4
H -3.483 -0.018 1.522 -202.7 -152.8 27.1
H -0.784 1.227 0.860 -44.1 -75.5 -13.8
H -2.181 -1.622 0.145 19.0 -0.7 1.6
H -0.400 -2.263 -0.857 36.8 22.2 -6.3
H 0.799 0.336 -0.219 -3.1 219.3 110.4
H 2.029 -1.912 -1.645 -25.2 -138.4 -38.4
H 3.908 0.256 -3.048 -11.5 1.2 36.0
H 3.355 1.506 -0.815 -7.6 -43.2 -17.9
H 4.747 -0.460 -0.992 12.8 -8.7 11.1

# C=CC/C=C\C=C\C#N

Energy above the relaxed shape: 12.1 kcal/mol

18
positions, forces
C 2.734 2.233 0.670 -40.0 -43.7 -60.6
C 1.772 1.460 0.071 27.7 26.7 37.2
C 0.521 1.037 0.784 -20.2 23.2 23.8
C 0.456 -0.423 1.032 2.2 -40.8 -6.9
C -0.345 -1.348 0.424 8.2 44.6 3.7
C -1.364 -1.036 -0.544 -12.6 22.1 -15.7
C -2.180 -1.962 -1.083 -2.2 19.4 -8.2
C -3.208 -1.623 -2.043 167.9 -49.8 153.5
N -4.003 -1.417 -2.762 -157.1 42.9 -142.8
H 3.594 2.489 0.088 10.6 5.8 1.8
H 2.578 2.590 1.634 0.4 13.8 34.5
H 1.906 1.106 -0.931 1.8 -3.4 -8.7
H 0.445 1.553 1.798 6.0 -10.7 -28.2
H -0.376 1.359 0.228 8.8 -1.2 2.4
H 1.199 -0.843 1.723 -6.4 8.3 -4.6
H -0.248 -2.367 0.675 4.5 -23.7 8.6
H -1.507 0.009 -0.884 4.5 -16.8 8.9
H -2.053 -2.981 -0.809 -4.1 -17.0 1.1

# C#C[C@H](C=O)CNC(C)=O

Energy above the relaxed shape: 28.5 kcal/mol

19
positions, forces
C 1.888 -0.768 -3.239 83.1 -58.3 -206.2
C 1.426 -0.482 -2.233 -56.2 42.9 130.2
C 0.993 -0.118 -0.924 -29.4 30.4 20.6
C 2.101 -0.246 0.058 1.5 18.8 -14.4
O 1.969 -0.848 1.075 4.9 -20.4 34.3
C -0.242 -0.866 -0.477 -18.6 -77.1 -50.9
N -0.868 -0.447 0.705 31.4 -12.2 124.6
C -1.578 0.703 0.830 -25.4 29.2 -121.8
C -2.071 1.191 2.143 10.0 -47.3 24.2
O -1.893 1.294 -0.274 18.3 -24.0 75.4
H 2.264 -1.044 -4.275 -17.3 13.4 52.2
H 0.642 0.941 -0.873 13.1 -6.5 -8.5
H 3.005 0.315 -0.182 10.4 0.2 -1.4
H -1.043 -0.680 -1.238 21.6 -11.8 4.5
H 0.033 -2.054 -0.449 -21.8 66.4 3.1
H -0.439 -0.795 1.637 -21.5 16.0 -54.6
H -1.768 2.214 2.266 -7.2 9.6 1.7
H -1.584 0.561 2.941 -12.8 17.9 -11.5
H -3.162 0.998 2.200 15.9 12.8 -1.4